Computed acidities (gas phase, 298.15 K, ±0.5 kcal/mol):

CC(C)(C)CC(CN)c1ccc([N+](=O)[O-])cc1

ion formed,atom,deprotonation enthalpy (kcal/mol)
CC(C)(C)CC(C[NH-])c1ccc([N+](=O)[O-])cc1,N,379.7

CC(C)C(C)CN

ion formed,atom,deprotonation enthalpy (kcal/mol)
CC(C)C(C)C[NH-],N,394.2